Enthalpies of homolysis, calculated (isolated molecules, 298.15 K, machine-learned potential, ±0.02 eV)

CC(CBr)CBr

bond,radicals formed,enthalpy of homolysis (eV)
C-C,[CH3] (methyl radical) + BrC[CH]CBr,3.716
C-C,C[CH]CBr + [CH2]Br,3.719
C-Br,[CH2]C(C)CBr + [Br] (bromine atom),3.111
C-H,[CH2]C(CBr)CBr + [H] (hydrogen atom),4.427
C-H,C[C](CBr)CBr + [H] (hydrogen atom),4.019
C-H,CC([CH]Br)CBr + [H] (hydrogen atom),4.322

CC(CBr)CC(=O)O

bond,radicals formed,enthalpy of homolysis (eV)
C-C,[CH3] (methyl radical) + O=C(O)C[CH]CBr,3.778
C-C,C[CH]CC(=O)O + [CH2]Br,3.884
C-Br,[CH2]C(C)CC(=O)O + [Br] (bromine atom),3.141
C-C,C[CH]CBr + [CH2]C(=O)O,3.568
C-C,[CH2]C(C)CBr + O=[C]O,4.071
C-O,CC(CBr)C[C]=O + [OH] (hydroxyl radical),4.765
C-H,[CH2]C(CBr)CC(=O)O + [H] (hydrogen atom),4.438
C-H,C[C](CBr)CC(=O)O + [H] (hydrogen atom),4.109
C-H,CC([CH]Br)CC(=O)O + [H] (hydrogen atom),4.316
C-H,CC([CH]C(=O)O)CBr + [H] (hydrogen atom),4.131
O-H,CC(CBr)CC([O])=O + [H] (hydrogen atom),4.787

CC(CBr)CC(C)(C)C

bond,radicals formed,enthalpy of homolysis (eV)
C-C,[CH3] (methyl radical) + CC(C)(C)C[CH]CBr,3.614
C-C,C[CH]CC(C)(C)C + [CH2]Br,3.762
C-Br,[CH2]C(C)CC(C)(C)C + [Br] (bromine atom),3.113
C-C,C[CH]CBr + [CH2]C(C)(C)C,3.597
C-C,[CH2]C(C)CBr + C[C](C)C (tert-butyl radical),3.663
C-C,C[C](C)CC(C)CBr + [CH3] (methyl radical),3.668
C-H,[CH2]C(CBr)CC(C)(C)C + [H] (hydrogen atom),4.379
C-H,C[C](CBr)CC(C)(C)C + [H] (hydrogen atom),3.983
C-H,CC([CH]Br)CC(C)(C)C + [H] (hydrogen atom),4.262
C-H,CC([CH]C(C)(C)C)CBr + [H] (hydrogen atom),4.226
C-H,[CH2]C(C)(C)CC(C)CBr + [H] (hydrogen atom),4.402

CC(CBr)CC(N)=O

bond,radicals formed,enthalpy of homolysis (eV)
C-C,[CH3] (methyl radical) + NC(=O)C[CH]CBr,3.795
C-C,C[CH]CC(N)=O + [CH2]Br,3.906
C-Br,[CH2]C(C)CC(N)=O + [Br] (bromine atom),3.167
C-C,C[CH]CBr + [CH2]C(N)=O,3.609
C-C,[CH2]C(C)CBr + N[C]=O,3.853
C-N,CC(CBr)C[C]=O + [NH2] (amino radical),4.321
C-H,[CH2]C(CBr)CC(N)=O + [H] (hydrogen atom),4.440
C-H,C[C](CBr)CC(N)=O + [H] (hydrogen atom),4.035
C-H,CC([CH]Br)CC(N)=O + [H] (hydrogen atom),4.325
C-H,CC([CH]C(N)=O)CBr + [H] (hydrogen atom),4.171
N-H,CC(CBr)CC([NH])=O + [H] (hydrogen atom),4.884

CC(CBr)CC1CC1

bond,radicals formed,enthalpy of homolysis (eV)
C-C,[CH3] (methyl radical) + BrC[CH]CC1CC1,3.718
C-C,C[CH]CC1CC1 + [CH2]Br,3.882
C-Br,[CH2]C(C)CC1CC1 + [Br] (bromine atom),3.151
C-C,C[CH]CBr + [CH2]C1CC1,3.586
C-C,[CH2]C(C)CBr + [CH]1CC1,4.300
C-H,[CH2]C(CBr)CC1CC1 + [H] (hydrogen atom),4.424
C-H,C[C](CBr)CC1CC1 + [H] (hydrogen atom),4.017
C-H,CC([CH]Br)CC1CC1 + [H] (hydrogen atom),4.307
C-H,CC([CH]C1CC1)CBr + [H] (hydrogen atom),4.212
C-H,CC(CBr)C[C]1CC1 + [H] (hydrogen atom),4.596
C-H,CC(CBr)CC1[CH]C1 + [H] (hydrogen atom),4.724

CC(CBr)CC=O

bond,radicals formed,enthalpy of homolysis (eV)
C-C,[CH3] (methyl radical) + O=CC[CH]CBr,3.767
C-C,C[CH]CC=O + [CH2]Br,3.877
C-Br,[CH2]C(C)CC=O + [Br] (bromine atom),3.138
C-C,C[CH]CBr + [CH2]C=O,3.424
C-C,[CH2]C(C)CBr + [CH]=O (formyl radical),3.664
C-H,[CH2]C(CBr)CC=O + [H] (hydrogen atom),4.433
C-H,C[C](CBr)CC=O + [H] (hydrogen atom),4.091
C-H,CC([CH]Br)CC=O + [H] (hydrogen atom),4.313
C-H,CC([CH]C=O)CBr + [H] (hydrogen atom),3.986
C-H,CC(CBr)C[C]=O + [H] (hydrogen atom),3.890

CC(CBr)CCO

bond,radicals formed,enthalpy of homolysis (eV)
C-C,[CH3] (methyl radical) + OCC[CH]CBr,3.676
C-C,C[CH]CCO + [CH2]Br,3.855
C-Br,[CH2]C(C)CCO + [Br] (bromine atom),3.125
C-C,C[CH]CBr + [CH2]CO,3.698
C-C,[CH2]C(C)CBr + [CH2]O,3.765
C-O,[CH2]CC(C)CBr + [OH] (hydroxyl radical),4.086
C-H,[CH2]C(CBr)CCO + [H] (hydrogen atom),4.429
C-H,C[C](CBr)CCO + [H] (hydrogen atom),4.030
C-H,CC([CH]Br)CCO + [H] (hydrogen atom),4.278
C-H,CC([CH]CO)CBr + [H] (hydrogen atom),4.316
C-H,CC(CBr)C[CH]O + [H] (hydrogen atom),4.095
O-H,CC(CBr)CC[O] + [H] (hydrogen atom),4.548

CC(CBr)CN(C)C

bond,radicals formed,enthalpy of homolysis (eV)
C-C,[CH3] (methyl radical) + CN(C)C[CH]CBr,3.720
C-C,C[CH]CN(C)C + [CH2]Br,3.872
C-Br,[CH2]C(C)CN(C)C + [Br] (bromine atom),3.136
C-C,C[CH]CBr + [CH2]N(C)C,3.356
C-N,[CH2]C(C)CBr + C[N]C,3.479
C-N,C[N]CC(C)CBr + [CH3] (methyl radical),3.362
C-H,[CH2]C(CBr)CN(C)C + [H] (hydrogen atom),4.427
C-H,C[C](CBr)CN(C)C + [H] (hydrogen atom),4.017
C-H,CC([CH]Br)CN(C)C + [H] (hydrogen atom),4.309
C-H,CC([CH]N(C)C)CBr + [H] (hydrogen atom),4.031
C-H,[CH2]N(C)CC(C)CBr + [H] (hydrogen atom),3.999